Bond dissociation enthalpy by substituent, computed (isolated molecules, 298.15 K, from a machine-learned potential, ±0.5 kcal/mol)

| substituent | molecule | product | bond dissociation enthalpy (kcal/mol) |
| --- | --- | --- | --- |
| methylsulfonyl | CS(=O)(=O)c1ccnc(C#N)n1 | CS(=O)(=O)c1c[c]nc(C#N)n1 + [H] | 108.7 |
| benzyl | N#Cc1nccc(Cc2ccccc2)n1 | N#Cc1n[c]cc(Cc2ccccc2)n1 + [H] | 107.6 |
| vinyl | C=Cc1ccnc(C#N)n1 | C=Cc1c[c]nc(C#N)n1 + [H] | 108.1 |
| isopropyl | CC(C)c1ccnc(C#N)n1 | CC(C)c1c[c]nc(C#N)n1 + [H] | 107.8 |
| dimethylamino | CN(C)c1ccnc(C#N)n1 | CN(C)c1c[c]nc(C#N)n1 + [H] | 108.2 |
| chloro | N#Cc1nccc(Cl)n1 | N#Cc1n[c]cc(Cl)n1 + [H] | 108.9 |
| amino | N#Cc1nccc(N)n1 | N#Cc1n[c]cc(N)n1 + [H] | 108.6 |
| phenyl | N#Cc1nccc(-c2ccccc2)n1 | N#Cc1n[c]cc(-c2ccccc2)n1 + [H] | 108.1 |